Tautomeric equilibria, computed (isolated molecules, 298.15 K, ±0.02 eV):

| tautomer A | tautomer B | ΔH (A to B) (eV) | ΔG (A to B) (eV) | B at equilibrium (%) |
| --- | --- | --- | --- | --- |
| CC(=O)NCC(C)CC1CC1 | C=C(O)NCC(C)CC1CC1 | 1.080 | 1.113 | <1 |
| CC(=O)NCC(C)CC1CC1 | CC(O)=NCC(C)CC1CC1 | 0.573 | 0.596 | <1 |